Calculated acidities (gas phase, 298.15 K, ±0.5 kcal/mol):

N#CC1C=CCC=C1:

ion formed: atom | deprotonation enthalpy (kcal/mol)
N#C[C-]1C=CCC=C1: C | 346.8

N#CCC1C=CC(C2CC2)C=C1:

N#C[CH-]C1C=CC(C2CC2)C=C1: C | 369.7